# Electron affinities of radicals (calculated, gas phase, 298.15 K, ±0.5 kcal/mol)

radical: anion; electron affinity (kcal/mol)
CC[CH]C(=O)OCC(C)C: CC[CH-]C(=O)OCC(C)C; 37.8
C[CH]C(=O)OCSC: C[CH-]C(=O)OCSC; 42.0
CCC(=O)O[CH]S(C)(=O)=O: CCC(=O)O[CH-]S(C)(=O)=O; 49.4
C[CH]C(=O)OC[N+](=O)[O-]: C[CH-]C(=O)OC[N+](=O)[O-]; 50.4
C[CH]C(=O)OCS(C)(=O)=O: C[CH-]C(=O)OCS(C)(=O)=O; 54.0
[CH2]S(=O)(=O)COC(=O)CC: [CH2-]S(=O)(=O)COC(=O)CC; 57.3